Proton affinities of Nc1nccc(CO)n1 (calculated, gas phase, 298.15 K, from a machine-learned potential, ±0.5 kcal/mol)

| ion formed | atom | proton affinity (kcal/mol) |
| --- | --- | --- |
| Nc1nccc(CO)[nH+]1 | N | 224.1 |
| Nc1nc(CO)cc[nH+]1 | N | 221.8 |
| [NH3+]c1nccc(CO)n1 | N | 204.9 |